## Conformers, computed (gas phase, atoms numbered as in the SMILES, hydrogens last, ±0.4 kJ/mol)

### COC(=O)[C@@]1(C)[C@H](NOCCc2csnn2)N1/C=C/F

conformer: shape, relative energy (kJ/mol)
- 1: C1-O2-C3-O4 0°; O2-C3-C5-C6 11°; C5-C7-N8-O9 -164°; C7-N8-O9-C10 157°; N8-O9-C10-C11 -68°, 0.0
- 2: C1-O2-C3-O4 1°; O2-C3-C5-C6 7°; C5-C7-N8-O9 72°; C7-N8-O9-C10 126°; N8-O9-C10-C11 178°, 3.7
- 3: C1-O2-C3-O4 1°; O2-C3-C5-C6 15°; C5-C7-N8-O9 -154°; C7-N8-O9-C10 110°; N8-O9-C10-C11 179°, 6.3
- 4: C1-O2-C3-O4 0°; O2-C3-C5-C6 31°; C5-C7-N8-O9 97°; C7-N8-O9-C10 -128°; N8-O9-C10-C11 152°, 7.7
- 5: C1-O2-C3-O4 -1°; O2-C3-C5-C6 22°; C5-C7-N8-O9 -167°; C7-N8-O9-C10 140°; N8-O9-C10-C11 61°, 10.0

### COC(=O)C1(C)CCCCC1

- 1: C1-O2-C3-O4 0°; O2-C3-C5-C6 78°; C3 on C5 axial; C6 on C5 equatorial, 0.0
- 2: C1-O2-C3-O4 1°; O2-C3-C5-C6 68°; C3 on C5 equatorial; C6 on C5 axial, 6.7
- 3: C1-O2-C3-O4 0°; O2-C3-C5-C6 -180°; C3 on C5 equatorial; C6 on C5 axial, 7.2
- 4: C1-O2-C3-O4 0°; O2-C3-C5-C6 62°, 24.4

### COC(=O)C1(C)CCNCC1

- 1: C1-O2-C3-O4 0°; O2-C3-C5-C6 76°; C3 on C5 axial; C6 on C5 equatorial, 0.0
- 2: C1-O2-C3-O4 0°; O2-C3-C5-C6 80°; C3 on C5 axial; C6 on C5 equatorial, 2.6
- 3: C1-O2-C3-O4 0°; O2-C3-C5-C6 64°; C3 on C5 equatorial; C6 on C5 axial, 8.8
- 4: C1-O2-C3-O4 0°; O2-C3-C5-C6 179°; C3 on C5 equatorial; C6 on C5 axial, 10.0

### COC(=O)[C@@]1(C)CN[C@](N)([Si@@](C)(CS)COC(=O)c2cc[nH]n2)C1

- 1: C1-O2-C3-O4 0°; O2-C3-C5-C6 177°; N8-C9-N10-H34 69°; N8-C9-Si11-C12 -157°; C9-Si11-C13-S14 177°; hydrogen bond N8-H···O18 2.17 Å, 0.0
- 2: C1-O2-C3-O4 -1°; O2-C3-C5-C6 0°; N8-C9-N10-H34 79°; N8-C9-Si11-C12 56°; C9-Si11-C13-S14 71°; hydrogen bond N10-H···O4 2.27 Å, 5.4
- 3: C1-O2-C3-O4 2°; O2-C3-C5-C6 -66°; N8-C9-N10-H34 -48°; N8-C9-Si11-C12 -163°; C9-Si11-C13-S14 -172°; hydrogen bond N8-H···O18 2.05 Å; hydrogen bond N10-H···O4 2.29 Å, 9.7
- 4: C1-O2-C3-O4 0°; O2-C3-C5-C6 -30°; N8-C9-N10-H34 -151°; N8-C9-Si11-C12 -165°; C9-Si11-C13-S14 -178°; hydrogen bond N10-H···O4 2.25 Å, 13.1

### COC(=O)[C@@]1(C)CN[C@](N)([Si@](C)(CS)COC(=O)c2cc[nH]n2)C1

- 1: C1-O2-C3-O4 0°; O2-C3-C5-C6 -31°; N8-C9-N10-H34 -53°; N8-C9-Si11-C12 71°; C9-Si11-C13-S14 -62°; hydrogen bond N10-H···O4 2.24 Å, 0.0
- 2: C1-O2-C3-O4 1°; O2-C3-C5-C6 177°; N8-C9-N10-H34 70°; N8-C9-Si11-C12 -43°; C9-Si11-C13-S14 -62°, 9.2
- 3: C1-O2-C3-O4 0°; O2-C3-C5-C6 -6°; N8-C9-N10-H34 -41°; N8-C9-Si11-C12 180°; C9-Si11-C13-S14 178°; hydrogen bond N10-H···O4 2.27 Å, 9.7
- 4: C1-O2-C3-O4 0°; O2-C3-C5-C6 2°; N8-C9-N10-H34 -167°; N8-C9-Si11-C12 -175°; C9-Si11-C13-S14 65°; hydrogen bond N10-H···O4 2.26 Å, 10.7
- 5: C1-O2-C3-O4 -3°; O2-C3-C5-C6 71°; N8-C9-N10-H34 168°; N8-C9-Si11-C12 167°; C9-Si11-C13-S14 44°, 18.9

### COC(=O)[C@@]1(C)CNC[C@@]1(F)[P@@](C)CNN

- 1: C1-O2-C3-O4 -2°; O2-C3-C5-C6 -1°; C9-C10-P12-C13 -49°; C10-P12-C14-N15 99°; P12-C14-N15-N16 -173°, 0.0
- 2: C1-O2-C3-O4 7°; O2-C3-C5-C6 -163°; C9-C10-P12-C13 -165°; C10-P12-C14-N15 -168°; P12-C14-N15-N16 -173°, 1.9
- 3: C1-O2-C3-O4 6°; O2-C3-C5-C6 -165°; C9-C10-P12-C13 -168°; C10-P12-C14-N15 -179°; P12-C14-N15-N16 -79°, 3.3
- 4: C1-O2-C3-O4 -5°; O2-C3-C5-C6 32°; C9-C10-P12-C13 -163°; C10-P12-C14-N15 86°; P12-C14-N15-N16 169°, 4.0
- 5: C1-O2-C3-O4 -5°; O2-C3-C5-C6 31°; C9-C10-P12-C13 -161°; C10-P12-C14-N15 -62°; P12-C14-N15-N16 169°, 5.2